Effects of one substituent, computed (gas phase, 298.15 K, machine-learned potential, ±0.5 kcal/mol)

**Bond dissociation enthalpy**

substituent	molecule	product	bond dissociation enthalpy (kcal/mol)
isopropyl	CC(C)CC(O)CC(=O)O	CC(C)CC([O])CC(=O)O + [H]	106.4
methylthio	CSCC(O)CC(=O)O	CSCC([O])CC(=O)O + [H]	107.3
methyl	CCC(O)CC(=O)O	CCC([O])CC(=O)O + [H]	108.4
vinyl	C=CCC(O)CC(=O)O	C=CCC([O])CC(=O)O + [H]	108.6
benzyl	O=C(O)CC(O)CCc1ccccc1	[O]C(CCc1ccccc1)CC(=O)O + [H]	109.0
acetoxy	CC(=O)OCC(O)CC(=O)O	CC(=O)OCC([O])CC(=O)O + [H]	109.0
hydroxy	O=C(O)CC(O)CO	[O]C(CO)CC(=O)O + [H]	109.1
bromo	O=C(O)CC(O)CBr	[O]C(CBr)CC(=O)O + [H]	109.2
fluoro	O=C(O)CC(O)CF	[O]C(CF)CC(=O)O + [H]	109.4
ethynyl	C#CCC(O)CC(=O)O	C#CCC([O])CC(=O)O + [H]	109.6
methylsulfonyl	CS(=O)(=O)CC(O)CC(=O)O	CS(=O)(=O)CC([O])CC(=O)O + [H]	110.1
dimethylphosphoryl	CP(C)(=O)CC(O)CC(=O)O	CP(C)(=O)CC([O])CC(=O)O + [H]	112.0

**Deprotonation enthalpy**

substituent	molecule	product	deprotonation enthalpy (kcal/mol)
nitro	C#CCSC[N+](=O)[O-]	C#CCS[CH-][N+](=O)[O-]	342.7
formyl	C#CCSCC=O	C#CCS[CH-]C=O	349.5
methylsulfonyl	C#CCSCS(C)(=O)=O	C#CCS[CH-]S(C)(=O)=O	350.6
carboxy	C#CCSCC(=O)O	C#CCS[CH-]C(=O)O	350.6
acetyl	C#CCSCC(C)=O	C#CCS[CH-]C(C)=O	352.1
cyano	C#CCSCC#N	C#CCS[CH-]C#N	352.8
methoxycarbonyl	C#CCSCC(=O)OC	C#CCS[CH-]C(=O)OC	355.4
carbamoyl	C#CCSCC(N)=O	C#CCS[CH-]C(N)=O	357.2

**Proton affinity**

substituent	molecule	product	proton affinity (kcal/mol)
cyano	N#Cc1cc(C(N)=O)on1	N#Cc1cc(C(N)=O)o[nH+]1	185.0
trifluoromethyl	NC(=O)c1cc(C(F)(F)F)no1	NC(=O)c1cc(C(F)(F)F)[nH+]o1	189.5
methylsulfonyl	CS(=O)(=O)c1cc(C(N)=O)on1	CS(=O)(=O)c1cc(C(N)=O)o[nH+]1	193.5
H	NC(=O)c1ccno1	NC(=O)c1cc[nH+]o1	198.1
hydroxy	NC(=O)c1cc(O)no1	NC(=O)c1cc(O)[nH+]o1	200.4
vinyl	C=Cc1cc(C(N)=O)on1	C=Cc1cc(C(N)=O)o[nH+]1	204.3
methylthio	CSc1cc(C(N)=O)on1	CSc1cc(C(N)=O)o[nH+]1	205.0
ethyl	CCc1cc(C(N)=O)on1	CCc1cc(C(N)=O)o[nH+]1	205.7
propynyl	CC#Cc1cc(C(N)=O)on1	CC#Cc1cc(C(N)=O)o[nH+]1	205.8
isopropenyl	C=C(C)c1cc(C(N)=O)on1	C=C(C)c1cc(C(N)=O)o[nH+]1	206.3
aminomethyl	NCc1cc(C(N)=O)on1	NCc1cc(C(N)=O)o[nH+]1	210.7
acetamido	CC(=O)Nc1cc(C(N)=O)on1	CC(=O)Nc1cc(C(N)=O)o[nH+]1	212.7